## Acidities, computed (gas phase, 298.15 K, ±0.6 kcal/mol)

### Nc1ccc(C2C(=O)NC2Br)cc1

ion formed	atom	deprotonation enthalpy (kcal/mol)
[NH-]c1ccc(C2C(=O)NC2Br)cc1	N	357.8

### COC(=O)CC(=O)c1cccc(C#N)c1

ion formed	atom	deprotonation enthalpy (kcal/mol)
COC(=O)[CH-]C(=O)c1cccc(C#N)c1	C	332.9

### CC(=O)c1c[nH]c2cc(S(C)(=O)=O)ccc12

ion formed	atom	deprotonation enthalpy (kcal/mol)
CC(=O)c1c[n-]c2cc(S(C)(=O)=O)ccc12	N	325.3
[CH2-]C(=O)c1c[nH]c2cc(S(C)(=O)=O)ccc12	C	359.2
[CH2-]S(=O)(=O)c1ccc2c(C(C)=O)c[nH]c2c1	C	361.8

### Nc1ccnc(Cc2ccccc2)c1

ion formed	atom	deprotonation enthalpy (kcal/mol)
[NH-]c1ccnc(Cc2ccccc2)c1	N	355.2

### CC(C)C(C)OO

ion formed	atom	deprotonation enthalpy (kcal/mol)
CC(C)C(C)O[O-]	O	368.7

### C#Cc1ccc(S)cc1

ion formed	atom	deprotonation enthalpy (kcal/mol)
C#Cc1ccc([S-])cc1	S	333.7
[C-]#Cc1ccc(S)cc1	C	367.8

### NCC(CF)C1CO1

ion formed	atom	deprotonation enthalpy (kcal/mol)
[NH-]CC(CF)C1CO1	N	386.7